**Tautomers, calculated (gas phase, 298.15 K, ±0.7 kcal/mol)**

tautomer A,tautomer B,ΔH (A to B) (kcal/mol),ΔG (A to B) (kcal/mol)
C=CCC(=O)c1cccc(C(C)(C)C)c1,C=CC=C(O)c1cccc(C(C)(C)C)c1,6.0,6.3
C=CCC(=O)c1cccc(C(C)(C)C)c1,CC=CC(=O)c1cccc(C(C)(C)C)c1,-3.7,-3.7